# Computed conformers (gas phase, atoms numbered as in the SMILES, hydrogens last, machine-learned potential, ±0.1 kcal/mol)

## CC(=O)O/C=C/C=C/C(F)(F)F

| conformer | shape | ΔE (kcal/mol) |
| --- | --- | --- |
| 1 | C1-C2-O4-C5 -180°; C2-O4-C5-C6 -179°; C5-C6-C7-C8 -180°; C7-C8-C9-F10 0° | 0.00 |
| 2 | C1-C2-O4-C5 180°; C2-O4-C5-C6 -1°; C5-C6-C7-C8 -180°; C7-C8-C9-F10 120° | 3.08 |
| 3 | C1-C2-O4-C5 -178°; C2-O4-C5-C6 179°; C5-C6-C7-C8 -32°; C7-C8-C9-F10 1° | 3.11 |
| 4 | C1-C2-O4-C5 -180°; C2-O4-C5-C6 -13°; C5-C6-C7-C8 -40°; C7-C8-C9-F10 0° | 6.22 |
| 5 | C1-C2-O4-C5 -1°; C2-O4-C5-C6 176°; C5-C6-C7-C8 180°; C7-C8-C9-F10 -121° | 6.86 |

## CC(=O)O/C=C/C=C\C(F)(F)F

| conformer | shape | ΔE (kcal/mol) |
| --- | --- | --- |
| 1 | C1-C2-O4-C5 -180°; C2-O4-C5-C6 180°; C5-C6-C7-C8 180°; C7-C8-C9-F10 0° | 0.00 |
| 2 | C1-C2-O4-C5 179°; C2-O4-C5-C6 -8°; C5-C6-C7-C8 179°; C7-C8-C9-F10 58° | 3.32 |
| 3 | C1-C2-O4-C5 -177°; C2-O4-C5-C6 -171°; C5-C6-C7-C8 43°; C7-C8-C9-F10 -83° | 4.16 |
| 4 | C1-C2-O4-C5 -178°; C2-O4-C5-C6 1°; C5-C6-C7-C8 -44°; C7-C8-C9-F10 -38° | 7.01 |
| 5 | C1-C2-O4-C5 2°; C2-O4-C5-C6 -170°; C5-C6-C7-C8 180°; C7-C8-C9-F10 -114° | 7.19 |

## CC(=O)O/C=C\C=C\C(F)(F)F

| conformer | shape | ΔE (kcal/mol) |
| --- | --- | --- |
| 1 | C1-C2-O4-C5 -180°; C2-O4-C5-C6 -180°; C5-C6-C7-C8 180°; C7-C8-C9-F10 121° | 0.00 |
| 2 | C1-C2-O4-C5 -180°; C2-O4-C5-C6 180°; C5-C6-C7-C8 2°; C7-C8-C9-F10 -120° | 2.14 |

## C=C[C@H](O/C=C/C#CC)P(C)C

| conformer | shape | ΔE (kcal/mol) |
| --- | --- | --- |
| 1 | C1-C2-C3-O4 8°; C2-C3-O4-C5 77°; C3-O4-C5-C6 -179°; C2-C3-P10-C11 176° | 0.00 |
| 2 | C1-C2-C3-O4 -141°; C2-C3-O4-C5 76°; C3-O4-C5-C6 -2°; C2-C3-P10-C11 -73° | 0.71 |
| 3 | C1-C2-C3-O4 2°; C2-C3-O4-C5 129°; C3-O4-C5-C6 170°; C2-C3-P10-C11 73° | 0.87 |
| 4 | C1-C2-C3-O4 3°; C2-C3-O4-C5 134°; C3-O4-C5-C6 173°; C2-C3-P10-C11 174° | 0.89 |
| 5 | C1-C2-C3-O4 -145°; C2-C3-O4-C5 74°; C3-O4-C5-C6 -1°; C2-C3-P10-C11 43° | 1.21 |

## C=C[C@H](O/C=C\C#CC)P(C)C

| conformer | shape | ΔE (kcal/mol) |
| --- | --- | --- |
| 1 | C1-C2-C3-O4 8°; C2-C3-O4-C5 78°; C3-O4-C5-C6 -178°; C2-C3-P10-C11 75° | 0.00 |
| 2 | C1-C2-C3-O4 9°; C2-C3-O4-C5 78°; C3-O4-C5-C6 -179°; C2-C3-P10-C11 75° | 0.01 |
| 3 | C1-C2-C3-O4 9°; C2-C3-O4-C5 78°; C3-O4-C5-C6 179°; C2-C3-P10-C11 176° | 0.01 |
| 4 | C1-C2-C3-O4 12°; C2-C3-O4-C5 81°; C3-O4-C5-C6 1°; C2-C3-P10-C11 76° | 1.37 |
| 5 | C1-C2-C3-O4 -131°; C2-C3-O4-C5 70°; C3-O4-C5-C6 175°; C2-C3-P10-C11 70° | 1.42 |

## O=CCC(=O)OC(=O)CCO

| conformer | shape | ΔE (kcal/mol) |
| --- | --- | --- |
| 1 | O1-C2-C3-C4 3°; C2-C3-C4-O5 124°; C3-C4-O6-C7 -20°; C4-O6-C7-O8 -16°; O6-C7-C9-C10 -66°; hydrogen bond O11-H···O1 2.00 Å | 0.00 |
| 2 | O1-C2-C3-C4 0°; C2-C3-C4-O5 -97°; C3-C4-O6-C7 -169°; C4-O6-C7-O8 -114°; O6-C7-C9-C10 -176°; hydrogen bond O11-H···O8 2.23 Å | 0.94 |
| 3 | O1-C2-C3-C4 0°; C2-C3-C4-O5 -100°; C3-C4-O6-C7 -164°; C4-O6-C7-O8 -131°; O6-C7-C9-C10 94°; hydrogen bond O11-H···O1 2.12 Å | 1.55 |
| 4 | O1-C2-C3-C4 -141°; C2-C3-C4-O5 0°; C3-C4-O6-C7 -151°; C4-O6-C7-O8 26°; O6-C7-C9-C10 -177°; hydrogen bond O11-H···O8 2.28 Å | 1.95 |
| 5 | O1-C2-C3-C4 -13°; C2-C3-C4-O5 -128°; C3-C4-O6-C7 24°; C4-O6-C7-O8 25°; O6-C7-C9-C10 179° | 2.83 |